## Enthalpies of isomers (calculated, gas phase, 298.15 K, ±1.2 kJ/mol)

### C13H20ClF3OS

isomer	enthalpy above the lowest of these (kJ/mol)
CCO[C@]1(C(C)(C)CF)[C@H](C(F)(F)Cl)[C@H]2CCS[C@H]21	0.0
CCO[C@]1(C(C)(C)CF)[C@@H]2SCC[C@@H]2[C@@H]1C(F)(F)Cl	6.0
CCO[C@]1(C(C)(C)CF)[C@H]2SCC[C@@H]2[C@H]1C(F)(F)Cl	82.9

### C17H20N2

isomer	enthalpy above the lowest of these (kJ/mol)
CC(C)c1c(/C=N/c2ccccc2)cccc1CN	0.0
CC(C)c1c(/C=N\c2ccccc2)cccc1CN	13.2

### C7H15N3O

isomer	enthalpy above the lowest of these (kJ/mol)
CC(=O)N/C=C\N(C)CCN	0.0
CC(=O)N/C=C/N(C)CCN	15.9